## Bond strengths, calculated (isolated molecules, 298.15 K, ±0.02 eV)

### CC(=O)Nc1cccc(O)c1

| bond | radicals formed | bond dissociation enthalpy (eV) |
| --- | --- | --- |
| C-H | CC(=O)Nc1cc[c]c(O)c1 + [H] | 4.980 |
| C-H | CC(=O)Nc1[c]ccc(O)c1 + [H] | 4.947 |
| C-H | CC(=O)Nc1[c]c(O)ccc1 + [H] | 4.925 |
| C-H | CC(=O)Nc1c[c]cc(O)c1 + [H] | 4.895 |
| C-O | CC(=O)Nc1c[c]ccc1 + [OH] | 4.869 |
| C-N | CC([NH])=O + Oc1c[c]ccc1 | 4.790 |
| C-H | [CH2]C(=O)Nc1cccc(O)c1 + [H] | 4.245 |
| N-H | CC(=O)[N]c1cccc(O)c1 + [H] | 4.190 |
| O-H | CC(=O)Nc1cccc([O])c1 + [H] | 3.834 |
| C-C | [CH3] + O=[C]Nc1cccc(O)c1 | 3.821 |
| C-N | C[C]=O + [NH]c1cccc(O)c1 | 3.618 |

### C=C(C1CO1)N(C)C

| bond | radicals formed | bond dissociation enthalpy (eV) |
| --- | --- | --- |
| C-H | [CH]=C(C1CO1)N(C)C + [H] | 4.911 |
| C-H | C=C(C1[CH]O1)N(C)C + [H] | 4.506 |
| C-C | C=[C]N(C)C + [CH]1CO1 | 4.462 |
| C-H | C=C([C]1CO1)N(C)C + [H] | 4.270 |
| C-N | C=[C]C1CO1 + C[N]C | 4.051 |
| C-H | [CH2]N(C)C(=C)C1CO1 + [H] | 3.938 |
| C-N | C=C([N]C)C1CO1 + [CH3] | 2.996 |

### CSCC(C)(C)C(C)=O

| bond | radicals formed | bond dissociation enthalpy (eV) |
| --- | --- | --- |
| C-H | [CH2]C(C)(CSC)C(C)=O + [H] | 4.404 |
| C-H | [CH2]C(=O)C(C)(C)CSC + [H] | 4.154 |
| C-H | [CH2]SCC(C)(C)C(C)=O + [H] | 4.086 |
| C-H | CS[CH]C(C)(C)C(C)=O + [H] | 4.011 |
| C-C | CSCC(C)(C)[C]=O + [CH3] | 3.628 |
| C-C | CSC[C](C)C + C[C]=O | 3.395 |
| C-C | CSC[C](C)C(C)=O + [CH3] | 3.305 |
| C-S | [CH3] + CC(=O)C(C)(C)C[S] | 3.172 |
| C-S | C[S] + [CH2]C(C)(C)C(C)=O | 3.163 |
| C-C | [CH2]SC + C[C](C)C(C)=O | 3.025 |

### O=C1CCCN1O

| bond | radicals formed | bond dissociation enthalpy (eV) |
| --- | --- | --- |
| C-H | O=C1C[CH]CN1O + [H] | 4.297 |
| C-H | O=C1[CH]CCN1O + [H] | 4.093 |
| C-H | O=C1CC[CH]N1O + [H] | 4.055 |
| O-H | [O]N1CCCC1=O + [H] | 3.476 |
| N-O | O=C1CCC[N]1 + [OH] | 3.029 |

### CSc1ccnc([N+](=O)[O-])n1

| bond | radicals formed | bond dissociation enthalpy (eV) |
| --- | --- | --- |
| C-H | CSc1[c]cnc([N+](=O)[O-])n1 + [H] | 5.025 |
| C-H | CSc1c[c]nc([N+](=O)[O-])n1 + [H] | 4.739 |
| C-H | [CH2]Sc1ccnc([N+](=O)[O-])n1 + [H] | 4.160 |
| C-S | C[S] + O=[N+]([O-])c1n[c]ccn1 | 3.818 |
| C-S | [CH3] + O=[N+]([O-])c1nccc([S])n1 | 3.446 |
| C-N | CSc1ccn[c]n1 + O=[N+][O-] | 2.793 |